Calculated proton affinities (isolated molecules, 298.15 K, ±2 kJ/mol)

CCCC=CC(=O)CF:

ion formed,atom,proton affinity (kJ/mol)
CCCC=CC(=[OH+])CF,O,839.4

CC(=O)Oc1nc(C2CC2)c[nH]1:

ion formed,atom,proton affinity (kJ/mol)
CC(=O)Oc1[nH]cc(C2CC2)[nH+]1,N,965.0

C#CCC(O)C(O)Oc1ccccc1:

ion formed,atom,proton affinity (kJ/mol)
C#CCC(O)C(O)[OH+]c1ccccc1,O,823.0
C#CCC([OH2+])C(O)Oc1ccccc1,O,819.1
C#CCC(O)C([OH2+])Oc1ccccc1,O,812.0